**Computed reaction enthalpies from bond strengths (gas phase, 298.15 K, bond dissociation enthalpies in kJ/mol, ±2 kJ/mol)**

CSN1CCC(CO)C1 + chlorine (ClCl) → CSN1CCC(C(O)Cl)C1 + hydrogen chloride (Cl); broken C-H in CSN1CCC(CO)C1 392, Cl-Cl in chlorine (ClCl) 242; formed C-Cl in CSN1CCC(C(O)Cl)C1 348, H-Cl in hydrogen chloride (Cl) 431; ΔH 634 - 779 = -145 kJ/mol

CSN1CCC(F)C1 + ammonia (N) → methylamine (CN) + FC1CCN(S)C1; broken C-S in CSN1CCC(F)C1 238, N-H in ammonia (N) 449; formed C-N in methylamine (CN) 352, S-H in FC1CCN(S)C1 288; ΔH 687 - 640 = 47 kJ/mol